Reaction enthalpies from bond strengths, computed (isolated molecules, 298.15 K, bond dissociation enthalpies in kJ/mol, ±2 kJ/mol)

NC(=O)n1ccnc1 + hydrogen chloride (Cl) -> NCl + O=Cn1ccnc1
Broken: N-C in NC(=O)n1ccnc1 421.2, Cl-H in hydrogen chloride (Cl) 431.1
Formed: N-Cl in NCl 256.4, C-H in O=Cn1ccnc1 401.7
ΔH = 852.3 - 658.1 = 194.2 kJ/mol